Reaction energies (calculated, isolated molecules, 298.15 K, from a machine-learned potential, ±3 kJ/mol):

{"reaction": "CC(O)CN(C)C + CCO = CN(C)CC(O)CCO + C", "delta_h_kj_per_mol": -16}
{"reaction": "Cn1ccc([N+](=O)[O-])n1 + O = Cn1cccn1 + O[N+](=O)[O-]", "delta_h_kj_per_mol": 114}
{"reaction": "CSC(O)CC=N = CSC=CC=N + O", "delta_h_kj_per_mol": 28}